Conformers (computed, isolated molecules, atoms numbered as in the SMILES, hydrogens last, ±0.4 kJ/mol)

C#CCNC(=O)c1cccc(S)c1:

conformer: shape | relative energy (kJ/mol)
1: C2-C3-N4-C5 179°; C3-N4-C5-O6 -4°; N4-C5-C7-C8 20°; C10-C11-S12-H21 177° | 0.00
2: C2-C3-N4-C5 180°; C3-N4-C5-O6 -4°; N4-C5-C7-C8 21°; C10-C11-S12-H21 1° | 1.35
3: C2-C3-N4-C5 180°; C3-N4-C5-O6 4°; N4-C5-C7-C8 157°; C10-C11-S12-H21 7° | 1.59
4: C2-C3-N4-C5 177°; C3-N4-C5-O6 -4°; N4-C5-C7-C8 -158°; C10-C11-S12-H21 178° | 1.95
5: C2-C3-N4-C5 -130°; C3-N4-C5-O6 -5°; N4-C5-C7-C8 -155°; C10-C11-S12-H21 179° | 3.73

NC[C@@H]1[C@@H](C(F)F)CN(CCCc2ccncc2)[C@@H]1O:

1: H21-N1-C2-C3 176°; N1-C2-C3-C4 165°; C3-C4-C5-F6 59°; C8-N9-C10-C11 173°; N9-C10-C11-C12 -57°; hydrogen bond O20-H···N1 2.26 Å | 0.00
2: H21-N1-C2-C3 -73°; N1-C2-C3-C4 -65°; C3-C4-C5-F6 179°; C8-N9-C10-C11 68°; N9-C10-C11-C12 51° | 5.23
3: H21-N1-C2-C3 -78°; N1-C2-C3-C4 176°; C3-C4-C5-F6 60°; C8-N9-C10-C11 69°; N9-C10-C11-C12 51° | 8.69
4: H21-N1-C2-C3 71°; N1-C2-C3-C4 43°; C3-C4-C5-F6 56°; C8-N9-C10-C11 -165°; N9-C10-C11-C12 63°; hydrogen bond N1-H···O20 2.29 Å | 13.15
5: H21-N1-C2-C3 -46°; N1-C2-C3-C4 72°; C3-C4-C5-F6 60°; C8-N9-C10-C11 60°; N9-C10-C11-C12 178°; hydrogen bond O20-H···N1 1.95 Å | 15.82

NC[C@@H]1[C@H](C(F)F)CN(CCCc2ccncc2)[C@H]1O:

1: H21-N1-C2-C3 68°; N1-C2-C3-C4 -179°; C3-C4-C5-F6 -179°; C8-N9-C10-C11 -68°; N9-C10-C11-C12 -62° | 0.00
2: H21-N1-C2-C3 -98°; N1-C2-C3-C4 69°; C3-C4-C5-F6 -172°; C8-N9-C10-C11 -166°; N9-C10-C11-C12 56° | 2.45
3: H21-N1-C2-C3 -166°; N1-C2-C3-C4 -175°; C3-C4-C5-F6 -175°; C8-N9-C10-C11 -167°; N9-C10-C11-C12 -180° | 5.93
4: H21-N1-C2-C3 -163°; N1-C2-C3-C4 -65°; C3-C4-C5-F6 -173°; C8-N9-C10-C11 73°; N9-C10-C11-C12 72° | 6.30
5: H21-N1-C2-C3 71°; N1-C2-C3-C4 -180°; C3-C4-C5-F6 54°; C8-N9-C10-C11 -65°; N9-C10-C11-C12 -57° | 8.98

NC[C@H]1[C@@H](C(F)F)CN(CCCc2ccncc2)[C@H]1O:

1: H21-N1-C2-C3 64°; N1-C2-C3-C4 62°; C3-C4-C5-F6 178°; C8-N9-C10-C11 -171°; N9-C10-C11-C12 60° | 0.00
2: H21-N1-C2-C3 175°; N1-C2-C3-C4 -176°; C3-C4-C5-F6 -60°; C8-N9-C10-C11 66°; N9-C10-C11-C12 57°; hydrogen bond O20-H···N1 1.85 Å | 0.07
3: H21-N1-C2-C3 -178°; N1-C2-C3-C4 -165°; C3-C4-C5-F6 176°; C8-N9-C10-C11 -177°; N9-C10-C11-C12 57°; hydrogen bond O20-H···N1 2.28 Å | 3.59
4: H21-N1-C2-C3 -151°; N1-C2-C3-C4 -70°; C3-C4-C5-F6 -65°; C8-N9-C10-C11 -68°; N9-C10-C11-C12 -177°; hydrogen bond O20-H···N1 1.87 Å | 4.93
5: H21-N1-C2-C3 -62°; N1-C2-C3-C4 -173°; C3-C4-C5-F6 61°; C8-N9-C10-C11 -176°; N9-C10-C11-C12 176°; hydrogen bond O20-H···N1 2.05 Å | 11.05